Calculated bonds broken and formed (gas phase, 298.15 K, bond dissociation enthalpies in kcal/mol, ±0.5 kcal/mol)

C=CCC(C)(C)[N+](=O)[O-] + hydrogen chloride, Cl -> C=CCC(C)(Cl)[N+](=O)[O-] + methane, C; broken C-C in C=CCC(C)(C)[N+](=O)[O-] 84.9, Cl-H in hydrogen chloride, Cl 103.0; formed C-Cl in C=CCC(C)(Cl)[N+](=O)[O-] 74.6, C-H in methane, C 104.7; ΔH 187.9 - 179.3 = 8.6 kcal/mol